**Electron affinities of radicals (calculated, isolated molecules, 298.15 K, machine-learned potential, ±0.5 kcal/mol)**

| radical | anion | electron affinity (kcal/mol) |
| --- | --- | --- |
| CC1C[N]C(=O)C1 | CC1C[N-]C(=O)C1 | 59.3 |
| CC1[CH]C(=O)NC1 | CC1[CH-]C(=O)NC1 | 34.6 |
| CCC1[CH]C(=O)N(C)C1 | CCC1[CH-]C(=O)N(C)C1 | 34.2 |
| CCC1[CH]C(=O)N(F)C1 | CCC1[CH-]C(=O)N(F)C1 | 48.7 |
| CCC1[CH]C(=O)N(O)C1 | CCC1[CH-]C(=O)N(O)C1 | 46.0 |
| CCC1CC(=O)N([O])C1 | CCC1CC(=O)N([O-])C1 | 36.9 |
| CCC1C[N]C(=O)C1 | CCC1C[N-]C(=O)C1 | 59.4 |
| CCC1[CH]C(=O)NC1 | CCC1[CH-]C(=O)NC1 | 34.8 |
| CCN1CC(C)[CH]C1=O | CCN1CC(C)[CH-]C1=O | 35.2 |
| CCN1CC([O])CC1=O | CCN1CC([O-])CC1=O | 56.6 |
| CCN1CC(O)[CH]C1=O | CCN1CC(O)[CH-]C1=O | 45.2 |
| CCN1CC[CH]C1=O | CCN1CC[CH-]C1=O | 33.1 |